Conformers, calculated (gas phase, atoms numbered as in the SMILES, hydrogens last, ±0.4 kJ/mol):

C#CCN(C)C(=O)CBr:

conformer: shape | relative energy (kJ/mol)
1: C2-C3-N4-C5 63°; C3-N4-C6-O7 -4°; N4-C6-C8-Br9 75° | 0.00
2: C2-C3-N4-C5 -65°; C3-N4-C6-O7 7°; N4-C6-C8-Br9 76° | 0.22
3: C2-C3-N4-C5 62°; C3-N4-C6-O7 173°; N4-C6-C8-Br9 76° | 3.75
4: C2-C3-N4-C5 -62°; C3-N4-C6-O7 8°; N4-C6-C8-Br9 -177° | 10.29

C#CCN(C)C(=O)CC:

1: C2-C3-N4-C5 63°; C3-N4-C6-O7 -9°; N4-C6-C8-C9 178° | 0.00
2: C2-C3-N4-C5 75°; C3-N4-C6-O7 167°; N4-C6-C8-C9 -178° | 0.40
3: C2-C3-N4-C5 -67°; C3-N4-C6-O7 4°; N4-C6-C8-C9 86° | 3.85
4: C2-C3-N4-C5 62°; C3-N4-C6-O7 -7°; N4-C6-C8-C9 83° | 4.27
5: C2-C3-N4-C5 77°; C3-N4-C6-O7 168°; N4-C6-C8-C9 -81° | 4.92

C#CCN(C)C(=O)CC=C:

1: C2-C3-N4-C5 81°; C3-N4-C6-O7 173°; N4-C6-C8-C9 -80°; C6-C8-C9-C10 130° | 0.00
2: C2-C3-N4-C5 67°; C3-N4-C6-O7 -7°; N4-C6-C8-C9 -79°; C6-C8-C9-C10 -6° | 0.48
3: C2-C3-N4-C5 61°; C3-N4-C6-O7 -7°; N4-C6-C8-C9 82°; C6-C8-C9-C10 -130° | 0.91
4: C2-C3-N4-C5 -64°; C3-N4-C6-O7 6°; N4-C6-C8-C9 82°; C6-C8-C9-C10 -127° | 1.44
5: C2-C3-N4-C5 78°; C3-N4-C6-O7 170°; N4-C6-C8-C9 178°; C6-C8-C9-C10 -128° | 2.71